Enthalpies of isomers (calculated, isolated molecules, 298.15 K, machine-learned potential, ±0.2 kcal/mol):

C5H5FN2O3

isomer	relative enthalpy (kcal/mol)
NC(=O)[C@@H]1C(=O)NC(=O)[C@@H]1F	2.8
NC(=O)[C@@H]1C(=O)NC(=O)[C@H]1F	0.0

C5H7N3O

isomer	relative enthalpy (kcal/mol)
N#CC[C@@H]1N[C@@H]1C(N)=O	1.4
N#CC[C@@H]1N[C@H]1C(N)=O	0.0

C17H23NO2

isomer	relative enthalpy (kcal/mol)
CO[C@@H]1CCC[C@@H](C#CCc2cccnc2CCO)C1	0.1
CO[C@@H]1CCC[C@H](C#CCc2cccnc2CCO)C1	0.0

C11H20FNS2

isomer	relative enthalpy (kcal/mol)
N[C@@]12CCCC[C@@H]1C[C@@H](F)C[C@@H](S)CS2	1.3
N[C@@]12CCCC[C@@H]1C[C@H](F)C[C@H](S)CS2	1.1
N[C@@]12CCCC[C@@H]1C[C@H](F)C[C@@H](S)CS2	0.7
N[C@@]12CCCC[C@@H]1C[C@@H](F)C[C@H](S)CS2	0.0